Electron affinities of radicals, computed (gas phase, 298.15 K, ±1.9 kJ/mol)

radical,anion,electron affinity (kJ/mol)
N#C[CH]C(O)CCF,N#C[CH-]C(O)CCF,200
N#CCC([O])CCF,N#CCC([O-])CCF,281